Calculated conformers (isolated molecules, atoms numbered as in the SMILES, hydrogens last, ±0.4 kJ/mol):

NC[C@@H]1CC[C@@H](C[C@@H](O)NN)CO1

conformer	shape	energy above the lowest (kJ/mol)
1	H14-N1-C2-C3 63°; N1-C2-C3-C4 -179°; C5-C6-C7-C8 -81°; C6-C7-C8-O9 68°; C7-C8-O9-H27 173°; C2 on C3 equatorial; C7 on C6 equatorial	0.0
2	H14-N1-C2-C3 63°; N1-C2-C3-C4 -179°; C5-C6-C7-C8 60°; C6-C7-C8-O9 67°; C7-C8-O9-H27 69°; C2 on C3 equatorial; C7 on C6 equatorial	0.5
3	H14-N1-C2-C3 179°; N1-C2-C3-C4 61°; C5-C6-C7-C8 -65°; C6-C7-C8-O9 79°; C7-C8-O9-H27 168°; C2 on C3 equatorial; C7 on C6 equatorial	3.9
4	H14-N1-C2-C3 -75°; N1-C2-C3-C4 -66°; C5-C6-C7-C8 -63°; C6-C7-C8-O9 -179°; C7-C8-O9-H27 168°; C2 on C3 equatorial; C7 on C6 equatorial	7.3
5	H14-N1-C2-C3 62°; N1-C2-C3-C4 -64°; C5-C6-C7-C8 60°; C6-C7-C8-O9 71°; C7-C8-O9-H27 166°; C2 on C3 equatorial; C7 on C6 equatorial	10.8

NC[C@@H]1CC[C@@H](C[C@H](O)NN)CO1

conformer	shape	energy above the lowest (kJ/mol)
1	H14-N1-C2-C3 51°; N1-C2-C3-C4 63°; C5-C6-C7-C8 179°; C6-C7-C8-O9 178°; C7-C8-O9-H27 168°; C2 on C3 equatorial; C7 on C6 equatorial	0.0
2	H14-N1-C2-C3 178°; N1-C2-C3-C4 60°; C5-C6-C7-C8 -59°; C6-C7-C8-O9 -58°; C7-C8-O9-H27 -174°; C2 on C3 equatorial; C7 on C6 equatorial	10.4
3	H14-N1-C2-C3 -60°; N1-C2-C3-C4 -176°; C5-C6-C7-C8 -98°; C6-C7-C8-O9 -176°; C7-C8-O9-H27 -166°; C2 on C3 equatorial; C7 on C6 equatorial	10.8
4	H14-N1-C2-C3 -165°; N1-C2-C3-C4 -62°; C5-C6-C7-C8 -60°; C6-C7-C8-O9 -59°; C7-C8-O9-H27 -169°; C2 on C3 equatorial; C7 on C6 equatorial	12.5

COC[C@@H]1C[C@@H]1C#N

conformer	shape	energy above the lowest (kJ/mol)
1	C1-O2-C3-C4 -176°; O2-C3-C4-C5 153°	0.0
2	C1-O2-C3-C4 -180°; O2-C3-C4-C5 -83°	1.3
3	C1-O2-C3-C4 -73°; O2-C3-C4-C5 168°	2.2
4	C1-O2-C3-C4 157°; O2-C3-C4-C5 13°	4.4
5	C1-O2-C3-C4 72°; O2-C3-C4-C5 -94°	5.2

COC[C@@H]1C[C@H]1C#N

conformer	shape	energy above the lowest (kJ/mol)
1	C1-O2-C3-C4 -179°; O2-C3-C4-C5 35°	0.0
2	C1-O2-C3-C4 177°; O2-C3-C4-C5 148°	3.7
3	C1-O2-C3-C4 -177°; O2-C3-C4-C5 -81°	4.0
4	C1-O2-C3-C4 -67°; O2-C3-C4-C5 163°	5.5
5	C1-O2-C3-C4 68°; O2-C3-C4-C5 140°	5.9

C=C[C@@H](O/C=C/C#CC)C(C)C

conformer	shape	energy above the lowest (kJ/mol)
1	C1-C2-C3-O4 -4°; C2-C3-O4-C5 -83°; C3-O4-C5-C6 9°; C2-C3-C10-C11 -65°	0.0
2	C1-C2-C3-O4 118°; C2-C3-O4-C5 -73°; C3-O4-C5-C6 172°; C2-C3-C10-C11 -178°	1.2
3	C1-C2-C3-O4 -4°; C2-C3-O4-C5 -78°; C3-O4-C5-C6 175°; C2-C3-C10-C11 -64°	1.4
4	C1-C2-C3-O4 -9°; C2-C3-O4-C5 -80°; C3-O4-C5-C6 6°; C2-C3-C10-C11 63°	1.9
5	C1-C2-C3-O4 128°; C2-C3-O4-C5 -68°; C3-O4-C5-C6 -179°; C2-C3-C10-C11 -61°	3.4

C[SiH2][N+](=O)[O-]

conformer	shape	energy above the lowest (kJ/mol)
1	C1-Si2-N3-O4 0°	0.0
2	C1-Si2-N3-O4 85°	1.9